# Reaction enthalpies from bond strengths, computed (gas phase, 298.15 K, bond dissociation enthalpies in kJ/mol, machine-learned potential, ±2 kJ/mol)

COCC(C)C(=O)O + S (hydrogen sulfide) -> COCC(C)S + O=CO (formic acid); broken C-C in COCC(C)C(=O)O 385, S-H in S (hydrogen sulfide) 380; formed C-S in COCC(C)S 316, C-H in O=CO (formic acid) 412; ΔH 765 - 728 = 37 kJ/mol

O=CC(O)C(O)[SiH3] + F (hydrogen fluoride) -> O=CF + OCC(O)[SiH3]; broken C-C in O=CC(O)C(O)[SiH3] 336, F-H in F (hydrogen fluoride) 570; formed C-F in O=CF 504, C-H in OCC(O)[SiH3] 395; ΔH 906 - 899 = 7 kJ/mol

COC(=O)C(C)Cl + Cl (hydrogen chloride) -> CC(Cl)Cl + COC=O (methyl formate); broken C-C in COC(=O)C(C)Cl 366, Cl-H in Cl (hydrogen chloride) 431; formed C-Cl in CC(Cl)Cl 333, C-H in COC=O (methyl formate) 416; ΔH 797 - 749 = 48 kJ/mol

COC(=O)COCCN + N (ammonia) -> NCCOCC(N)=O + CO (methanol); broken C-O in COC(=O)COCCN 416, N-H in N (ammonia) 449; formed C-N in NCCOCC(N)=O 425, O-H in CO (methanol) 438; ΔH 865 - 863 = 2 kJ/mol